Computed bond lengths and angles of CC(C)(C)[C@H]1CC[C@H](C(=O)O)[C@H](C(N)=O)C1 (gas phase, atoms numbered as in the SMILES, hydrogens last):

bond	length (Å)
C1-C2	1.531
C2-C3	1.529
C2-C4	1.531
C2-C5	1.551
C5-C6	1.530
C6-C7	1.527
C7-C8	1.525
C8-C9	1.509
C9=O10	1.209
C9-O11	1.342
C8-C12	1.538
C12-C13	1.533
C13-N14	1.356
C13=O15	1.219
C12-C16	1.531
C16-C5	1.535

angle	value (degrees)
C1-C2-C3	108.6
C1-C2-C4	107.6
C1-C2-C5	109.4
C3-C2-C4	108.7
C3-C2-C5	112.9
C4-C2-C5	109.5
C2-C5-C6	113.7
C2-C5-C16	112.8
C6-C5-C16	110.0
C5-C6-C7	112.1
C6-C7-C8	109.4
C7-C8-C9	115.8
C7-C8-C12	111.0
C9-C8-C12	113.6